Deprotonation enthalpies, calculated (gas phase, 298.15 K, ±2 kJ/mol)

**CC(C)(C)c1cc(C2CC2)n[nH]1**

| ion formed | atom | deprotonation enthalpy (kJ/mol) |
| --- | --- | --- |
| CC(C)(C)c1cc(C2CC2)n[n-]1 | N | 1472 |

**CC(C)(C)c1cc(CN)n[nH]1**

| ion formed | atom | deprotonation enthalpy (kJ/mol) |
| --- | --- | --- |
| CC(C)(C)c1cc(CN)n[n-]1 | N | 1462 |
| CC(C)(C)c1cc(C[NH-])n[nH]1 | N | 1656 |

**CC(C)(C)c1cc(CO)[nH]n1**

| ion formed | atom | deprotonation enthalpy (kJ/mol) |
| --- | --- | --- |
| CC(C)(C)c1cc(CO)[n-]n1 | N | 1445 |
| CC(C)(C)c1cc(C[O-])[nH]n1 | O | 1505 |

**CC(C)(C)c1cc(CO)n[nH]1**

| ion formed | atom | deprotonation enthalpy (kJ/mol) |
| --- | --- | --- |
| CC(C)(C)c1cc(CO)n[n-]1 | N | 1447 |
| CC(C)(C)c1cc(C[O-])n[nH]1 | O | 1574 |

**CC(C)(C)c1cc(Cl)[nH]n1**

| ion formed | atom | deprotonation enthalpy (kJ/mol) |
| --- | --- | --- |
| CC(C)(C)c1cc(Cl)[n-]n1 | N | 1433 |

**CC(C)(C)c1cc(Cl)n[nH]1**

| ion formed | atom | deprotonation enthalpy (kJ/mol) |
| --- | --- | --- |
| CC(C)(C)c1cc(Cl)n[n-]1 | N | 1438 |

**CC(C)(C)c1cc(F)[nH]n1**

| ion formed | atom | deprotonation enthalpy (kJ/mol) |
| --- | --- | --- |
| CC(C)(C)c1cc(F)[n-]n1 | N | 1437 |

**CC(C)(C)c1cc(O)[nH]n1**

| ion formed | atom | deprotonation enthalpy (kJ/mol) |
| --- | --- | --- |
| CC(C)(C)c1cc([O-])[nH]n1 | O | 1417 |
| CC(C)(C)c1cc(O)[n-]n1 | N | 1453 |